Computed electron affinities of radicals (isolated molecules, 298.15 K, ±0.5 kcal/mol):

{"radical": "C=Cc1nc(C[S])ns1", "anion": "C=Cc1nc(C[S-])ns1", "electron_affinity_kcal_per_mol": 53.4}
{"radical": "C=Cc1ncc([O])s1", "anion": "C=Cc1ncc([O-])s1", "electron_affinity_kcal_per_mol": 55.5}